Tautomers, calculated (gas phase, 298.15 K, machine-learned potential, ±2 kJ/mol)

| tautomer A | tautomer B | ΔH (A to B) (kJ/mol) | ΔG (A to B) (kJ/mol) |
| --- | --- | --- | --- |
| COCC1COC(=O)C1C(=O)OC | COCC1COC(O)=C1C(=O)OC | 35.1 | 36.9 |
| COCC1COC(=O)C1C(=O)OC | COCC1COC(=O)C1=C(O)OC | 41.5 | 43.7 |
| COCC1COC(=O)C1CCl | COCC1COC(O)=C1CCl | 90.5 | 87.5 |
| COCC1COC(=O)C1CO | COCC1COC(O)=C1CO | 100.8 | 100.7 |
| COCC1COC(=O)C1c1ccc(C)cc1 | COCC1COC(O)=C1c1ccc(C)cc1 | 79.5 | 78.9 |